# Geometry and vibrations of NC(=O)c1ccncc1F, C6H5FN2O (computed, gas phase, Å, at the energy minimum)

Frequencies (harmonic, cm-1): 44, 134, 237, 249, 282, 347, 380, 435, 523, 536, 569, 615, 624, 715, 738, 796, 852, 876, 937, 1005, 1068, 1114, 1135, 1210, 1227, 1266, 1304, 1393, 1453, 1518, 1605, 1631, 1652, 1760, 3189, 3193, 3222, 3614, 3757
Zero-point energy: 282.3 kJ/mol
Entropy at 298.15 K (vibrations below 60 cm^-1 counted as 60): 375.7 J/(mol K)
Rotational constants (GHz): 2.326, 1.213, 0.797

15
NC(=O)c1ccncc1F
N 0.6880 0.0242 -2.4993
C 1.0788 -0.4877 -1.3115
O 2.0604 -1.1954 -1.1911
C 0.2413 -0.1498 -0.1051
C 0.6363 -0.6896 1.1178
C -0.0916 -0.4130 2.2639
N -1.1814 0.3623 2.2778
C -1.5704 0.8843 1.1186
C -0.8908 0.6489 -0.0661
F -1.3774 1.2311 -1.1819
H -0.1158 0.6135 -2.5906
H 1.2508 -0.1962 -3.2998
H 1.5138 -1.3183 1.1391
H 0.2081 -0.8280 3.2159
H -2.4502 1.5136 1.1123